**Geometry, computed (isolated molecules, Å, at the energy minimum)**

26
C9H14O2S
H -2.604 1.940 2.036
H 0.542 3.919 -0.919
O 1.248 -4.689 0.278
C -0.084 0.245 0.360
H 0.997 2.138 -0.889
C -0.673 2.707 0.304
H -1.225 4.772 0.278
H -0.126 -2.962 1.083
C -1.546 3.846 0.747
C 0.229 -2.060 0.603
O -0.488 -0.977 0.951
C -1.969 1.137 1.694
H -1.502 3.976 1.829
H -2.162 0.145 2.070
H 0.639 -3.886 -2.307
C 0.342 2.925 -0.545
H 0.957 0.447 0.628
H 2.157 -4.819 -2.492
C 1.719 -3.874 -2.180
H 2.171 -3.051 -2.732
H -2.588 3.668 0.482
H 1.729 -1.271 -0.728
S 2.073 -3.681 -0.428
C 1.274 -2.113 -0.229
H -0.140 0.154 -0.729
C -0.969 1.364 0.833

Structure: C=C(C)C(=C)CO/C=C/[S@](C)=O